Reaction enthalpies from bond strengths, calculated (gas phase, 298.15 K, bond dissociation enthalpies in kJ/mol, ±2 kJ/mol)

C#Cc1nncs1 + Br -> C#CBr + c1nncs1; broken C-C in C#Cc1nncs1 579, Br-H in Br 365; formed C-Br in C#CBr 399, C-H in c1nncs1 478; ΔH 944 - 877 = 67 kJ/mol

C#Cc1nnsc1F + CCl -> Cc1nnsc1F + C#CCl; broken C-C in C#Cc1nnsc1F 596, C-Cl in CCl 350; formed C-C in Cc1nnsc1F 464, C-Cl in C#CCl 459; ΔH 946 - 923 = 23 kJ/mol